Computed conformers (gas phase, atoms numbered as in the SMILES, hydrogens last, ±0.4 kJ/mol)

**O=C(O)N(OC(F)(F)F)c1cccs1**

conformer: shape | relative energy (kJ/mol)
1: O1-C2-O3-H15 1°; O1-C2-N4-O5 162°; C2-N4-O5-C6 114°; N4-O5-C6-F7 -60°; C2-N4-C10-C11 -114° | 0.0
2: O1-C2-O3-H15 0°; O1-C2-N4-O5 17°; C2-N4-O5-C6 -111°; N4-O5-C6-F7 59°; C2-N4-C10-C11 113° | 0.2
3: O1-C2-O3-H15 -1°; O1-C2-N4-O5 -169°; C2-N4-O5-C6 -107°; N4-O5-C6-F7 -180°; C2-N4-C10-C11 -154° | 2.7
4: O1-C2-O3-H15 174°; O1-C2-N4-O5 -171°; C2-N4-O5-C6 -112°; N4-O5-C6-F7 63°; C2-N4-C10-C11 -148°; hydrogen bond O3-H···O5 2.00 Å | 12.1
5: O1-C2-O3-H15 1°; O1-C2-N4-O5 10°; C2-N4-O5-C6 -91°; N4-O5-C6-F7 -122°; C2-N4-C10-C11 -172° | 23.0

18
O=C(O)N(OC(F)(F)F)c1cccs1 conformer 1, 0.0 kJ/mol
O -2.673 0.058 -0.221
C -1.914 0.450 0.622
O -2.256 1.103 1.735
N -0.541 0.198 0.564
O 0.231 1.058 1.391
C 0.820 0.328 2.387
F -0.064 -0.289 3.154
F 1.502 1.190 3.112
F 1.650 -0.592 1.910
C 0.053 -0.038 -0.690
C 0.618 -1.213 -1.090
C 1.140 -1.129 -2.406
C 0.962 0.109 -2.959
S 0.154 1.182 -1.904
H -3.217 1.170 1.708
H 0.648 -2.087 -0.460
H 1.626 -1.944 -2.918
H 1.262 0.445 -3.936

18
O=C(O)N(OC(F)(F)F)c1cccs1 conformer 2, 0.2 kJ/mol
O 0.088 2.755 -1.490
C -0.305 1.976 -0.674
O -1.187 2.241 0.302
N 0.033 0.618 -0.630
O 1.176 0.372 -1.425
C 0.820 -0.369 -2.519
F -0.087 0.234 -3.268
F 0.334 -1.558 -2.177
F 1.924 -0.540 -3.215
C 0.044 -0.110 0.576
C -0.813 -1.122 0.898
C -0.544 -1.655 2.184
C 0.513 -1.040 2.793
S 1.191 0.197 1.828
H -1.425 3.169 0.190
H -1.596 -1.453 0.234
H -1.102 -2.460 2.635
H 0.935 -1.255 3.760

18
O=C(O)N(OC(F)(F)F)c1cccs1 conformer 3, 2.7 kJ/mol
O 2.419 -0.505 -1.295
C 1.258 -0.629 -1.585
O 0.793 -1.173 -2.711
N 0.241 -0.148 -0.775
O -1.046 -0.578 -1.111
C -1.753 0.453 -1.686
F -2.939 -0.046 -1.962
F -1.189 0.894 -2.796
F -1.889 1.481 -0.863
C 0.416 0.005 0.622
C -0.583 -0.024 1.551
C -0.086 0.226 2.860
C 1.257 0.446 2.878
S 1.958 0.339 1.315
H 1.575 -1.411 -3.222
H -1.616 -0.210 1.312
H -0.707 0.236 3.742
H 1.890 0.644 3.726

18
O=C(O)N(OC(F)(F)F)c1cccs1 conformer 4, 12.1 kJ/mol
O 1.756 -2.269 -0.310
C 0.877 -1.986 0.448
O 0.577 -2.692 1.534
N 0.040 -0.880 0.187
O -0.819 -0.548 1.258
C -2.128 -0.806 0.894
F -2.320 -2.094 0.658
F -2.490 -0.127 -0.173
F -2.857 -0.439 1.927
C 0.563 0.282 -0.440
C 0.142 1.563 -0.229
C 0.828 2.482 -1.071
C 1.724 1.870 -1.893
S 1.775 0.171 -1.658
H -0.095 -2.232 2.051
H -0.617 1.836 0.484
H 0.659 3.547 -1.054
H 2.385 2.321 -2.614

**O=C(O)N(Oc1ccccc1)C(F)(F)F**

1: O1-C2-O3-H16 0°; O1-C2-N4-O5 -153°; C2-N4-O5-C6 -112°; N4-O5-C6-C7 -2°; C2-N4-C12-F13 179° | 0.0
2: O1-C2-O3-H16 0°; O1-C2-N4-O5 -24°; C2-N4-O5-C6 108°; N4-O5-C6-C7 -177°; C2-N4-C12-F13 178° | 2.9

**O=C(O)N(Oc1ccccc1)C1CCC1**

1: O1-C2-O3-H16 -1°; O1-C2-N4-O5 -163°; C2-N4-O5-C6 -107°; N4-O5-C6-C7 1°; C2-N4-C12-C13 164° | 0.0
2: O1-C2-O3-H16 174°; O1-C2-N4-O5 -164°; C2-N4-O5-C6 -121°; N4-O5-C6-C7 11°; C2-N4-C12-C13 -81° | 3.2
3: O1-C2-O3-H16 -1°; O1-C2-N4-O5 -160°; C2-N4-O5-C6 -110°; N4-O5-C6-C7 -175°; C2-N4-C12-C13 -49° | 8.9
4: O1-C2-O3-H16 172°; O1-C2-N4-O5 -160°; C2-N4-O5-C6 -122°; N4-O5-C6-C7 19°; C2-N4-C12-C13 70° | 9.1
5: O1-C2-O3-H16 2°; O1-C2-N4-O5 23°; C2-N4-O5-C6 -104°; N4-O5-C6-C7 -174°; C2-N4-C12-C13 174° | 11.0